# Geometry, calculated (gas phase, Å, at the energy minimum)

## CSC(=O)/C=C/[C@@H](O)C(F)(F)F, C6H7F3O2S

Rotational constants (GHz): 2.088, 0.310, 0.292

19
CSC(=O)/C=C/[C@@H](O)C(F)(F)F C6H7F3O2S
O -0.519 -0.140 -2.229
F 2.220 2.249 2.996
C 0.127 0.876 0.335
C -1.623 -2.583 -3.032
H -0.674 -0.966 0.981
C -0.432 -0.318 0.150
C 0.454 1.430 1.682
H 0.358 1.495 -0.522
S -1.430 -2.405 -1.255
F 2.255 2.727 0.890
H -0.074 2.381 1.814
C -0.729 -0.785 -1.227
O 0.116 0.506 2.681
H -2.064 -3.561 -3.202
C 1.938 1.777 1.772
H 0.280 0.908 3.537
H -2.275 -1.804 -3.412
F 2.724 0.730 1.556
H -0.654 -2.517 -3.517

## Cc1ccc(S)c([N+](=O)[O-])c1C(=O)S(N)(=O)=O, C8H8N2O5S2

Rotational constants (GHz): 0.641, 0.340, 0.257

25
Cc1ccc(S)c([N+](=O)[O-])c1C(=O)S(N)(=O)=O C8H8N2O5S2
O 0.314 -0.538 2.411
C -0.165 -0.916 -2.278
O 2.621 -0.383 -1.902
S 0.538 -1.400 -3.810
H -2.363 -0.778 2.066
S 1.243 1.699 1.391
C 0.417 0.048 1.372
C -2.287 -0.646 -1.118
C -1.568 -0.931 -2.260
N 1.919 -0.595 -0.930
H 3.257 0.898 1.836
H -3.507 0.110 1.053
O 0.342 2.519 2.132
C 0.466 -0.604 -1.071
H 1.763 -0.913 -3.610
O 1.645 2.030 0.064
H 2.373 1.237 3.240
C -1.655 -0.331 0.088
O 2.363 -0.793 0.200
C -2.458 0.003 1.314
H -3.367 -0.656 -1.158
H -2.120 0.936 1.767
N 2.579 1.499 2.286
H -2.088 -1.167 -3.178
C -0.262 -0.326 0.094

## N#CC[C@@H](Cc1ccc(N)cc1)C(=O)O, C11H12N2O2

Rotational constants (GHz): 0.814, 0.440, 0.331

27
N#CC[C@@H](Cc1ccc(N)cc1)C(=O)O C11H12N2O2
H 0.290 4.744 -0.464
H -1.675 -1.045 -0.118
C 0.728 2.360 0.431
C -1.347 -2.078 -0.012
H 0.069 -0.298 -2.275
H 2.028 -1.489 0.587
H 1.305 -1.924 -0.958
C -0.004 -2.137 0.726
H -1.309 -1.050 3.450
C -1.234 -2.664 -1.347
O -1.368 -1.362 2.537
C -0.105 -1.618 2.145
C 1.053 1.032 0.669
C 0.249 0.441 -1.504
H 1.508 0.758 1.612
C 1.127 -1.401 -0.018
N -1.114 -3.122 -2.403
H -0.521 2.047 -2.698
O 0.840 -1.464 2.873
C 0.153 2.745 -0.781
H 0.294 -3.184 0.827
N -0.232 4.070 -0.999
H 0.923 3.107 1.190
C -0.081 1.767 -1.749
C 0.815 0.046 -0.291
H -2.116 -2.614 0.540
H -0.275 4.332 -1.970